## Conformers (computed, gas phase, atoms numbered as in the SMILES, hydrogens last, from a machine-learned potential, ±0.1 kcal/mol)

### CC(=O)N[C@H]1CCC[C@H](C=O)N1

| conformer | shape | energy above the lowest (kcal/mol) |
| --- | --- | --- |
| 1 | C1-C2-N4-C5 -14°; C2-N4-C5-C6 148°; C8-C9-C10-O11 -133°; N4 on C5 equatorial; C10 on C9 axial | 0.00 |
| 2 | C1-C2-N4-C5 169°; C2-N4-C5-C6 73°; C8-C9-C10-O11 -110°; N4 on C5 axial; C10 on C9 equatorial | 0.39 |
| 3 | C1-C2-N4-C5 -172°; C2-N4-C5-C6 -71°; C8-C9-C10-O11 -119°; N4 on C5 equatorial; C10 on C9 axial; hydrogen bond N12-H···O3 2.21 Å | 1.18 |
| 4 | C1-C2-N4-C5 171°; C2-N4-C5-C6 72°; C8-C9-C10-O11 13°; N4 on C5 axial; C10 on C9 equatorial | 1.80 |
| 5 | C1-C2-N4-C5 168°; C2-N4-C5-C6 70°; C8-C9-C10-O11 -124°; N4 on C5 equatorial; C10 on C9 axial | 3.00 |

### CC(=O)N[C@H]1CCC[C@@H](C=O)N1

| conformer | shape | energy above the lowest (kcal/mol) |
| --- | --- | --- |
| 1 | C1-C2-N4-C5 174°; C2-N4-C5-C6 171°; C8-C9-C10-O11 -94°; N4 on C5 equatorial; C10 on C9 equatorial | 0.00 |
| 2 | C1-C2-N4-C5 178°; C2-N4-C5-C6 170°; C8-C9-C10-O11 -52°; N4 on C5 equatorial; C10 on C9 equatorial | 0.18 |
| 3 | C1-C2-N4-C5 180°; C2-N4-C5-C6 96°; C8-C9-C10-O11 137°; N4 on C5 equatorial; C10 on C9 equatorial | 0.27 |
| 4 | C1-C2-N4-C5 -173°; C2-N4-C5-C6 -71°; C8-C9-C10-O11 -15°; N4 on C5 equatorial; C10 on C9 equatorial; hydrogen bond N12-H···O3 2.21 Å | 2.12 |
| 5 | C1-C2-N4-C5 170°; C2-N4-C5-C6 73°; C8-C9-C10-O11 106°; N4 on C5 equatorial; C10 on C9 equatorial | 2.31 |